Interaction energies of CC(C)/C=C/Cl and hydrogen sulfide, S, Cl···S, computed (gas phase, molecules kept rigid in the shapes that they have in contact, zero with the same shapes far apart, ±0.1 kcal/mol)

| distance (Å) | energy (kcal/mol) |
| --- | --- |
| 3.50 | -1.7 |
| 3.70 | -2.8 |
| 3.90 | -3.0 |
| 4.10 | -2.9 |
| 4.30 | -2.6 |
| 4.60 | -2.2 |
| 4.90 | -1.7 |
| 5.40 | -1.2 |
| 5.90 | -0.8 |
| 6.90 | -0.4 |
| 7.90 | -0.2 |
| 9.90 | -0.1 |